## Dissociation curves of O=C[O-] (formate) and O=C=O (carbon dioxide), O···C, computed (isolated molecules, molecules kept rigid in the shapes that they have in contact, zero with the same shapes far apart, ±0.1 kcal/mol)

{"distance_angstrom": 2.26, "energy_kcal_per_mol": -8.5}
{"distance_angstrom": 2.46, "energy_kcal_per_mol": -11.6}
{"distance_angstrom": 2.66, "energy_kcal_per_mol": -12.3}
{"distance_angstrom": 2.86, "energy_kcal_per_mol": -11.9}
{"distance_angstrom": 3.06, "energy_kcal_per_mol": -10.9}
{"distance_angstrom": 3.36, "energy_kcal_per_mol": -9.1}
{"distance_angstrom": 3.66, "energy_kcal_per_mol": -7.4}
{"distance_angstrom": 4.16, "energy_kcal_per_mol": -5.1}
{"distance_angstrom": 4.66, "energy_kcal_per_mol": -3.6}
{"distance_angstrom": 5.66, "energy_kcal_per_mol": -1.9}
{"distance_angstrom": 6.66, "energy_kcal_per_mol": -1.1}
{"distance_angstrom": 8.66, "energy_kcal_per_mol": -0.5}